Conformers (computed, isolated molecules, atoms numbered as in the SMILES, hydrogens last, from a machine-learned potential, ±0.4 kJ/mol)

CC(=O)C/C(O)=C\C(=O)C[S@@](C)=O

| conformer | shape | relative energy (kJ/mol) |
| --- | --- | --- |
| 1 | C1-C2-C4-C5 160°; C2-C4-C5-O6 111°; C4-C5-O6-H19 -176°; C5-C7-C8-O9 -4°; C7-C8-C10-S11 -63° | 0.0 |
| 2 | C1-C2-C4-C5 -163°; C2-C4-C5-O6 -20°; C4-C5-O6-H19 9°; C5-C7-C8-O9 6°; C7-C8-C10-S11 -81°; hydrogen bond O6-H···O3 1.72 Å | 2.3 |
| 3 | C1-C2-C4-C5 157°; C2-C4-C5-O6 32°; C4-C5-O6-H19 -16°; C5-C7-C8-O9 1°; C7-C8-C10-S11 -72°; hydrogen bond O6-H···O3 1.74 Å | 3.0 |
| 4 | C1-C2-C4-C5 -174°; C2-C4-C5-O6 -7°; C4-C5-O6-H19 3°; C5-C7-C8-O9 1°; C7-C8-C10-S11 89°; hydrogen bond O6-H···O3 1.69 Å | 3.5 |
| 5 | C1-C2-C4-C5 174°; C2-C4-C5-O6 9°; C4-C5-O6-H19 -4°; C5-C7-C8-O9 -2°; C7-C8-C10-S11 92°; hydrogen bond O6-H···O3 1.69 Å | 3.5 |

CC(=O)CCC(=O)/C=C(/O)C(=O)O

| conformer | shape | relative energy (kJ/mol) |
| --- | --- | --- |
| 1 | C1-C2-C4-C5 173°; C2-C4-C5-C6 -65°; C4-C5-C6-O7 -22°; C5-C6-C8-C9 178°; C8-C9-O10-H22 180°; hydrogen bond O10-H···O12 1.85 Å; hydrogen bond O13-H···O7 1.52 Å | 0.0 |
| 2 | C1-C2-C4-C5 -178°; C2-C4-C5-C6 178°; C4-C5-C6-O7 0°; C5-C6-C8-C9 179°; C8-C9-O10-H22 180°; hydrogen bond O10-H···O12 1.85 Å; hydrogen bond O13-H···O7 1.52 Å | 4.7 |
| 3 | C1-C2-C4-C5 32°; C2-C4-C5-C6 62°; C4-C5-C6-O7 -4°; C5-C6-C8-C9 179°; C8-C9-O10-H22 180°; hydrogen bond O10-H···O12 1.85 Å; hydrogen bond O13-H···O7 1.53 Å | 15.4 |

CC(=O)CCC(=O)/C=C(\O)C(=O)O

| conformer | shape | relative energy (kJ/mol) |
| --- | --- | --- |
| 1 | C1-C2-C4-C5 169°; C2-C4-C5-C6 -66°; C4-C5-C6-O7 -16°; C5-C6-C8-C9 179°; C8-C9-O10-H22 0°; hydrogen bond O10-H···O7 1.65 Å | 0.0 |
| 2 | C1-C2-C4-C5 -160°; C2-C4-C5-C6 66°; C4-C5-C6-O7 8°; C5-C6-C8-C9 -179°; C8-C9-O10-H22 0°; hydrogen bond O10-H···O7 1.69 Å | 3.3 |
| 3 | C1-C2-C4-C5 -173°; C2-C4-C5-C6 -175°; C4-C5-C6-O7 5°; C5-C6-C8-C9 -179°; C8-C9-O10-H22 0°; hydrogen bond O10-H···O7 1.65 Å | 5.2 |
| 4 | C1-C2-C4-C5 -180°; C2-C4-C5-C6 -180°; C4-C5-C6-O7 0°; C5-C6-C8-C9 -180°; C8-C9-O10-H22 0°; hydrogen bond O10-H···O7 1.69 Å | 8.0 |

CC(=O)CCC(=O)/C=C(/O)C1CCC1

| conformer | shape | relative energy (kJ/mol) |
| --- | --- | --- |
| 1 | C1-C2-C4-C5 -146°; C2-C4-C5-C6 65°; C4-C5-C6-O7 1°; C5-C6-C8-C9 172°; C8-C9-O10-H23 -2° | 0.0 |
| 2 | C1-C2-C4-C5 -148°; C2-C4-C5-C6 66°; C4-C5-C6-O7 1°; C5-C6-C8-C9 172°; C8-C9-O10-H23 -2° | 0.1 |
| 3 | C1-C2-C4-C5 149°; C2-C4-C5-C6 -66°; C4-C5-C6-O7 -2°; C5-C6-C8-C9 -173°; C8-C9-O10-H23 -176° | 2.4 |
| 4 | C1-C2-C4-C5 -180°; C2-C4-C5-C6 -179°; C4-C5-C6-O7 1°; C5-C6-C8-C9 -175°; C8-C9-O10-H23 1° | 4.5 |
| 5 | C1-C2-C4-C5 180°; C2-C4-C5-C6 -180°; C4-C5-C6-O7 -1°; C5-C6-C8-C9 178°; C8-C9-O10-H23 -1° | 11.1 |

CC(=O)CCC(=O)/C=C(\O)C1CCC1

| conformer | shape | relative energy (kJ/mol) |
| --- | --- | --- |
| 1 | C1-C2-C4-C5 150°; C2-C4-C5-C6 -66°; C4-C5-C6-O7 -3°; C5-C6-C8-C9 -180°; C8-C9-O10-H23 0°; hydrogen bond O10-H···O7 1.66 Å | 0.0 |
| 2 | C1-C2-C4-C5 -151°; C2-C4-C5-C6 66°; C4-C5-C6-O7 4°; C5-C6-C8-C9 -179°; C8-C9-O10-H23 0°; hydrogen bond O10-H···O7 1.66 Å | 2.4 |
| 3 | C1-C2-C4-C5 158°; C2-C4-C5-C6 -65°; C4-C5-C6-O7 -11°; C5-C6-C8-C9 -179°; C8-C9-O10-H23 0°; hydrogen bond O10-H···O7 1.66 Å | 2.8 |

CC(=O)CCC(=O)/C=C(/O)CO

| conformer | shape | relative energy (kJ/mol) |
| --- | --- | --- |
| 1 | C1-C2-C4-C5 -148°; C2-C4-C5-C6 65°; C4-C5-C6-O7 1°; C5-C6-C8-C9 177°; C8-C9-O10-H21 180°; hydrogen bond O10-H···O12 1.87 Å | 0.0 |
| 2 | C1-C2-C4-C5 150°; C2-C4-C5-C6 -65°; C4-C5-C6-O7 -4°; C5-C6-C8-C9 -178°; C8-C9-O10-H21 -179°; hydrogen bond O10-H···O12 1.86 Å | 0.2 |
| 3 | C1-C2-C4-C5 -147°; C2-C4-C5-C6 66°; C4-C5-C6-O7 1°; C5-C6-C8-C9 -180°; C8-C9-O10-H21 -180°; hydrogen bond O10-H···O12 1.87 Å | 0.9 |
| 4 | C1-C2-C4-C5 -179°; C2-C4-C5-C6 -177°; C4-C5-C6-O7 3°; C5-C6-C8-C9 -178°; C8-C9-O10-H21 180°; hydrogen bond O10-H···O12 1.85 Å | 6.2 |